**Reaction enthalpies from bond strengths, calculated (gas phase, 298.15 K, bond dissociation enthalpies in kcal/mol, ±0.5 kcal/mol)**

CSCNC(=O)NCN + hydrogen peroxide, OO -> NCNO + CSCNC(=O)O; broken N-C in CSCNC(=O)NCN 95.1, O-O in hydrogen peroxide, OO 50.1; formed N-O in NCNO 63.6, C-O in CSCNC(=O)O 109.2; ΔH 145.2 - 172.8 = -27.6 kcal/mol

N#CC1(CCO)CCC1 + chloromethane, CCl -> CC1(C#N)CCC1 + OCCCl; broken C-C in N#CC1(CCO)CCC1 83.1, C-Cl in chloromethane, CCl 83.6; formed C-C in CC1(C#N)CCC1 82.8, C-Cl in OCCCl 86.0; ΔH 166.7 - 168.8 = -2.1 kcal/mol